Electron affinities of radicals, calculated (gas phase, 298.15 K, from a machine-learned potential, ±0.02 eV)

| radical | anion | electron affinity (eV) |
| --- | --- | --- |
| C=CC1=C[N]C(C=C)=N1 | C=Cc1c[n-]c(C=C)n1 | 2.535 |